**Conformers of CC(C)[C@]12CCCC[C@@H]1CC[C@@H](CCO)C2, calculated (isolated molecules, atoms numbered as in the SMILES, hydrogens last, ±0.1 kcal/mol)**

conformer: shape, relative energy (kcal/mol)
1: C1-C2-C4-C5 -77°; C11-C12-C13-C14 -176°; C12-C13-C14-O15 57°; C13-C14-O15-H42 177°; C2 on C4 axial; C16 on C4 equatorial; C10 on C9 equatorial; C2 on C4 axial; C5 on C4 equatorial; C8 on C9 equatorial; C13 on C12 equatorial, 0.00
2: C1-C2-C4-C5 156°; C11-C12-C13-C14 -62°; C12-C13-C14-O15 -57°; C13-C14-O15-H42 -62°; C2 on C4 axial; C16 on C4 equatorial; C10 on C9 equatorial; C2 on C4 axial; C5 on C4 equatorial; C8 on C9 equatorial; C13 on C12 equatorial, 0.53
3: C1-C2-C4-C5 -76°; C11-C12-C13-C14 -63°; C12-C13-C14-O15 -178°; C13-C14-O15-H42 58°; C2 on C4 axial; C16 on C4 equatorial; C10 on C9 equatorial; C2 on C4 axial; C5 on C4 equatorial; C8 on C9 equatorial; C13 on C12 equatorial, 0.97
4: C1-C2-C4-C5 -43°; C11-C12-C13-C14 -173°; C12-C13-C14-O15 173°; C13-C14-O15-H42 60°; C2 on C4 axial; C16 on C4 equatorial; C10 on C9 equatorial; C2 on C4 axial; C5 on C4 equatorial; C8 on C9 equatorial; C13 on C12 equatorial, 1.30
5: C1-C2-C4-C5 50°; C11-C12-C13-C14 -59°; C12-C13-C14-O15 -61°; C13-C14-O15-H42 65°; C2 on C4 axial; C16 on C4 equatorial; C10 on C9 equatorial; C2 on C4 axial; C5 on C4 equatorial; C8 on C9 equatorial; C13 on C12 equatorial, 1.43